**Calculated electron affinities of radicals (isolated molecules, 298.15 K, from a machine-learned potential, ±0.5 kcal/mol)**

radical,anion,electron affinity (kcal/mol)
O=C1[CH]C(S)CC=C1,O=C1C=CCC(S)[CH-]1,47.4
O=C1[CH]C(O)CC=C1,O=C1C=CCC(O)[CH-]1,49.4
[O]C1CC=CC(=O)C1,O=C1C=CCC([O-])C1,57.3
O=C1C=CCC([S])C1,O=C1C=CCC([S-])C1,58.2
[C]#Cn1ccc(=O)cc1,[C-]#Cn1ccc(=O)cc1,80.4